Molecules relaxed and distorted, calculated positions (Å). Atoms in the order of the SMILES, hydrogens last

COCCC(=O)/C=C/C(N)=O:

Relaxed:
atom	x (Å)	y (Å)	z (Å)
C1	-2.805	-3.588	-0.726
O2	-1.909	-2.858	0.079
C3	-1.450	-1.701	-0.585
C4	-0.502	-0.986	0.345
C5	0.067	0.272	-0.252
O6	-0.217	0.644	-1.374
C7	1.006	1.042	0.610
C8	1.566	2.172	0.177
C9	2.509	2.936	1.040
N10	2.989	4.072	0.472
O11	2.820	2.578	2.160
H12	-2.325	-3.913	-1.654
H13	-3.116	-4.461	-0.158
H14	-3.685	-2.990	-0.979
H15	-0.940	-1.970	-1.517
H16	-2.290	-1.051	-0.852
H17	0.325	-1.643	0.624
H18	-1.006	-0.730	1.281
H19	1.240	0.678	1.603
H20	1.329	2.535	-0.817
H21	2.748	4.336	-0.463
H22	3.647	4.625	0.988

39.8 kJ/mol higher:
atom	x (Å)	y (Å)	z (Å)
C1	-2.791	-3.540	-0.723
O2	-1.925	-2.824	0.090
C3	-1.463	-1.732	-0.580
C4	-0.451	-0.975	0.324
C5	0.064	0.285	-0.257
O6	-0.193	0.653	-1.362
C7	1.023	1.025	0.622
C8	1.547	2.176	0.210
C9	2.499	2.899	1.011
N10	2.991	4.057	0.503
O11	2.830	2.561	2.136
H12	-2.310	-3.897	-1.635
H13	-3.114	-4.467	-0.189
H14	-3.722	-2.966	-0.977
H15	-0.921	-1.970	-1.540
H16	-2.255	-1.007	-0.858
H17	0.312	-1.645	0.622
H18	-0.992	-0.698	1.247
H19	1.263	0.710	1.604
H20	1.334	2.536	-0.835
H21	2.771	4.332	-0.471
H22	3.646	4.603	0.990

C=C[C@H](Cl)N/C=C/OC(F)(F)F:

229.6 kJ/mol higher:
atom	x (Å)	y (Å)	z (Å)
C1	2.489	2.513	-0.138
C2	2.249	1.463	0.717
C3	1.445	0.350	0.621
Cl4	2.153	-1.280	1.052
N5	0.806	0.278	-0.741
C6	-0.252	-0.439	-0.993
C7	-1.002	-1.211	-0.122
O8	-2.156	-1.754	-0.494
C9	-3.241	-1.641	0.137
F10	-3.612	-0.308	0.028
F11	-4.136	-2.491	-0.441
F12	-3.200	-1.813	1.313
H13	1.938	2.560	-1.073
H14	3.289	3.121	0.111
H15	2.930	1.304	1.501
H16	0.542	0.517	1.294
H17	1.491	0.302	-1.480
H18	-0.756	-0.428	-2.041
H19	-0.625	-1.388	0.964

Relaxed:
atom	x (Å)	y (Å)	z (Å)
C1	2.530	2.480	-0.161
C2	2.351	1.487	0.707
C3	1.318	0.416	0.558
Cl4	2.119	-1.173	1.078
N5	0.769	0.352	-0.732
C6	-0.341	-0.439	-1.004
C7	-1.018	-1.169	-0.120
O8	-2.120	-1.890	-0.589
C9	-3.268	-1.669	0.076
F10	-3.677	-0.402	-0.016
F11	-4.196	-2.448	-0.445
F12	-3.163	-1.946	1.379
H13	1.920	2.584	-1.045
H14	3.291	3.225	0.013
H15	2.956	1.416	1.600
H16	0.519	0.530	1.287
H17	1.451	0.387	-1.472
H18	-0.676	-0.417	-2.031
H19	-0.765	-1.322	0.916

F[C@H]1N[C@@H]1Oc1ccccc1:

157.2 kJ/mol higher:
atom	x (Å)	y (Å)	z (Å)
F1	-0.995	-4.286	0.083
C2	-1.287	-3.007	0.312
N3	-0.440	-2.244	1.290
C4	-0.405	-2.032	-0.130
O5	-0.910	-0.774	-0.608
C6	-0.213	0.352	-0.427
C7	-0.557	1.466	-1.036
C8	0.046	2.666	-0.910
C9	1.162	2.668	-0.036
C10	1.620	1.641	0.606
C11	0.975	0.411	0.469
H12	-2.379	-2.816	0.154
H13	-1.066	-1.696	1.802
H14	0.610	-2.242	-0.575
H15	-1.476	1.486	-1.743
H16	-0.270	3.490	-1.404
H17	1.695	3.703	0.041
H18	2.543	1.697	1.195
H19	1.203	-0.486	0.919

Relaxed:
atom	x (Å)	y (Å)	z (Å)
F1	-1.003	-4.307	0.115
C2	-1.299	-2.997	0.286
N3	-0.524	-2.324	1.292
C4	-0.346	-1.970	-0.123
O5	-0.898	-0.797	-0.609
C6	-0.157	0.345	-0.403
C7	-0.597	1.479	-1.080
C8	0.083	2.676	-0.919
C9	1.200	2.748	-0.088
C10	1.625	1.611	0.581
C11	0.952	0.399	0.432
H12	-2.358	-2.808	0.200
H13	-1.082	-1.635	1.783
H14	0.620	-2.233	-0.532
H15	-1.461	1.401	-1.724
H16	-0.257	3.555	-1.447
H17	1.727	3.682	0.035
H18	2.489	1.654	1.230
H19	1.286	-0.477	0.969

CC(=O)/C=C(\O)CO:

789.9 kJ/mol higher:
atom	x (Å)	y (Å)	z (Å)
C1	1.356	-2.157	-0.150
C2	1.263	-0.591	-0.723
O3	1.812	0.118	-1.240
C4	-0.235	-0.367	-0.067
C5	-0.543	0.855	0.007
O6	0.031	1.961	-0.744
C7	-1.754	1.558	0.379
O8	-2.327	0.505	1.443
H9	0.889	-2.832	-0.726
H10	1.988	-2.270	0.579
H11	2.637	-2.358	-1.046
H12	-0.707	-1.077	0.704
H13	0.869	1.508	-1.046
H14	-1.461	2.388	1.079
H15	-2.621	1.695	-0.110
H16	-1.763	0.349	2.218

Relaxed:
atom	x (Å)	y (Å)	z (Å)
C1	1.659	-2.077	-0.487
C2	1.189	-0.659	-0.644
O3	1.834	0.142	-1.333
C4	-0.031	-0.272	0.032
C5	-0.497	0.998	-0.073
O6	0.111	1.941	-0.779
C7	-1.745	1.500	0.591
O8	-2.354	0.564	1.447
H9	0.889	-2.761	-0.844
H10	1.827	-2.296	0.567
H11	2.576	-2.228	-1.047
H12	-0.592	-0.993	0.604
H13	0.910	1.504	-1.176
H14	-1.501	2.434	1.103
H15	-2.472	1.739	-0.186
H16	-1.803	0.462	2.225

CC(C)[C@H](O)/C=C\[C@H]1CO1:

129.9 kJ/mol higher:
atom	x (Å)	y (Å)	z (Å)
C1	-2.494	0.179	-0.488
C2	-1.248	0.101	-1.358
C3	-1.206	1.289	-2.355
C4	-0.022	0.050	-0.483
O5	1.136	0.078	-1.336
C6	-0.018	-1.243	0.389
C7	0.584	-1.266	1.548
C8	1.479	-0.195	2.069
C9	2.949	-0.257	2.203
O10	2.184	0.646	1.300
H11	-3.353	0.159	-1.183
H12	-2.464	1.005	0.074
H13	-2.513	-0.688	0.137
H14	-1.308	-0.824	-1.990
H15	-2.162	1.313	-2.934
H16	-1.192	2.121	-1.766
H17	-0.314	1.317	-2.954
H18	0.088	0.909	0.133
H19	1.869	0.214	-0.744
H20	-0.482	-2.003	-0.032
H21	0.584	-2.207	1.991
H22	1.059	0.372	2.972
H23	3.505	0.234	2.935
H24	3.411	-1.125	1.577

Relaxed:
atom	x (Å)	y (Å)	z (Å)
C1	-2.504	0.114	-0.523
C2	-1.243	0.092	-1.379
C3	-1.204	1.300	-2.306
C4	-0.001	0.044	-0.500
O5	1.141	0.047	-1.350
C6	0.013	-1.181	0.378
C7	0.642	-1.277	1.551
C8	1.454	-0.196	2.163
C9	2.916	-0.277	2.158
O10	2.235	0.622	1.276
H11	-3.391	0.151	-1.154
H12	-2.513	0.999	0.117
H13	-2.583	-0.762	0.119
H14	-1.238	-0.818	-1.988
H15	-2.090	1.322	-2.941
H16	-1.187	2.223	-1.723
H17	-0.320	1.282	-2.937
H18	0.010	0.942	0.127
H19	1.892	0.183	-0.763
H20	-0.495	-2.058	-0.009
H21	0.602	-2.206	2.108
H22	0.997	0.371	2.967
H23	3.485	0.204	2.943
H24	3.384	-1.121	1.669

COO/C=C/CC(C)C:

28.8 kJ/mol higher:
atom	x (Å)	y (Å)	z (Å)
C1	-2.512	2.448	-1.074
O2	-1.254	2.996	-0.982
O3	-0.411	2.353	-1.983
C4	0.346	1.392	-1.379
C5	0.442	1.050	-0.108
C6	1.320	-0.050	0.362
C7	0.609	-1.186	1.034
C8	1.585	-2.178	1.628
C9	-0.334	-1.912	0.055
H10	-2.493	1.383	-0.845
H11	-3.133	2.964	-0.321
H12	-2.927	2.640	-2.120
H13	0.922	0.894	-2.203
H14	-0.152	1.637	0.642
H15	2.082	0.378	1.070
H16	1.939	-0.458	-0.483
H17	-0.026	-0.799	1.861
H18	2.234	-2.592	0.888
H19	2.248	-1.711	2.353
H20	1.074	-2.966	2.150
H21	0.306	-2.298	-0.792
H22	-1.046	-1.221	-0.362
H23	-0.807	-2.709	0.547

Relaxed:
atom	x (Å)	y (Å)	z (Å)
C1	-2.535	2.438	-1.067
O2	-1.240	3.003	-0.957
O3	-0.450	2.346	-1.970
C4	0.342	1.387	-1.394
C5	0.445	1.063	-0.109
C6	1.351	-0.030	0.365
C7	0.612	-1.194	1.033
C8	1.611	-2.173	1.635
C9	-0.309	-1.905	0.052
H10	-2.513	1.370	-0.848
H11	-3.126	2.959	-0.318
H12	-2.949	2.613	-2.059
H13	0.909	0.906	-2.180
H14	-0.146	1.595	0.623
H15	2.069	0.379	1.081
H16	1.935	-0.420	-0.476
H17	0.002	-0.780	1.843
H18	2.247	-2.595	0.855
H19	2.256	-1.685	2.366
H20	1.102	-3.001	2.131
H21	0.270	-2.324	-0.774
H22	-1.047	-1.225	-0.370
H23	-0.837	-2.726	0.537